## Reaction thermochemistry (calculated, isolated molecules, 298.15 K, from a machine-learned potential, ±0.8 kcal/mol)

{"reaction": "CC(C)C1CCN(C2CC2)C(=O)C1 + methane, C ⇌ ethane, CC + CCC1CCN(C2CC2)C(=O)C1", "type": "exchange of groups with methane", "delta_h_kcal_per_mol": 3.3, "gibbs_energy_of_reaction_kcal_per_mol": 2.2}
{"reaction": "CC(C)C1CCN(C2CC2)C(=O)C1 + hydrogen, [H][H] ⇌ CCCN1CCC(C(C)C)CC1=O", "type": "opening of the three-membered ring with hydrogen", "delta_h_kcal_per_mol": -37.9, "gibbs_energy_of_reaction_kcal_per_mol": -30.4}
{"reaction": "CC(C)C1CCN(C2CC2)C(=O)C1 + chlorine, ClCl ⇌ CC(CCl)C1CCN(C2CC2)C(=O)C1 + hydrogen chloride, Cl", "type": "chlorination of a saturated carbon", "delta_h_kcal_per_mol": -28.8, "gibbs_energy_of_reaction_kcal_per_mol": -27.9}
{"reaction": "CC(C)C1CCN(C2CC2)C(=O)C1 + chlorine, ClCl ⇌ CC(C)(Cl)C1CCN(C2CC2)C(=O)C1 + hydrogen chloride, Cl", "type": "chlorination of a saturated carbon", "delta_h_kcal_per_mol": -33.2, "gibbs_energy_of_reaction_kcal_per_mol": -31.9}